Bond strengths, computed (gas phase, 298.15 K, some bonds left out, machine-learned potential, ±2 kJ/mol)

C[Si](C)(C)C1C=CCC1

bond: radicals formed | bond dissociation enthalpy (kJ/mol)
C-H: C[Si](C)(C)C1C=[C]CC1 + hydrogen atom, [H] | 476.2
C-H: C[Si](C)(C)C1[C]=CCC1 + hydrogen atom, [H] | 474.3
C-H: [CH2][Si](C)(C)C1C=CCC1 + hydrogen atom, [H] | 423.4
C-H: C[Si](C)(C)C1[CH]CC=C1 + hydrogen atom, [H] | 395.7
C-Si: methyl radical, [CH3] + C[Si](C)C1C=CCC1 | 388.4
C-H: C[Si](C)(C)C1C=C[CH]C1 + hydrogen atom, [H] | 348.4
C-H: C[Si](C)(C)[C]1C=CCC1 + hydrogen atom, [H] | 339.0
C-Si: C[Si](C)C + [CH]1C=CCC1 | 309.8

C[Si](C)(C)C1CCC=C1C1CCC1

C-H: C[Si](C)(C)C1CC[C]=C1C1CCC1 + hydrogen atom, [H] | 476.2
C-C: C[Si](C)(C)C1[C]=CCC1 + [CH]1CCC1 | 441.7
C-H: [CH2][Si](C)(C)C1CCC=C1C1CCC1 + hydrogen atom, [H] | 423.4
C-H: C[Si](C)(C)C1CCC=C1C1[CH]CC1 + hydrogen atom, [H] | 421.9
C-H: C[Si](C)(C)C1CCC=C1C1C[CH]C1 + hydrogen atom, [H] | 419.1
C-H: C[Si](C)(C)C1[CH]CC=C1C1CCC1 + hydrogen atom, [H] | 394.1
C-Si: methyl radical, [CH3] + C[Si](C)C1CCC=C1C1CCC1 | 384.4
C-H: C[Si](C)(C)C1CCC=C1[C]1CCC1 + hydrogen atom, [H] | 352.6
C-H: C[Si](C)(C)C1C[CH]C=C1C1CCC1 + hydrogen atom, [H] | 348.7
C-H: C[Si](C)(C)[C]1CCC=C1C1CCC1 + hydrogen atom, [H] | 344.4
C-Si: C[Si](C)C + [CH]1CCC=C1C1CCC1 | 315.2

C[Si](C)(C)C1CCC=C1c1ccc([N+](=O)[O-])cc1

C-C: C[Si](C)(C)C1[C]=CCC1 + O=[N+]([O-])c1cc[c]cc1 | 509.1
C-H: C[Si](C)(C)C1CCC=C1c1c[c]c([N+](=O)[O-])cc1 + hydrogen atom, [H] | 482.4
C-H: C[Si](C)(C)C1CC[C]=C1c1ccc([N+](=O)[O-])cc1 + hydrogen atom, [H] | 475.2
C-H: C[Si](C)(C)C1CCC=C1c1[c]cc([N+](=O)[O-])cc1 + hydrogen atom, [H] | 473.2
C-H: [CH2][Si](C)(C)C1CCC=C1c1ccc([N+](=O)[O-])cc1 + hydrogen atom, [H] | 423.4
C-H: C[Si](C)(C)C1[CH]CC=C1c1ccc([N+](=O)[O-])cc1 + hydrogen atom, [H] | 396.1
C-Si: methyl radical, [CH3] + C[Si](C)C1CCC=C1c1ccc([N+](=O)[O-])cc1 | 387.4
C-H: C[Si](C)(C)[C]1CCC=C1c1ccc([N+](=O)[O-])cc1 + hydrogen atom, [H] | 349.0
C-H: C[Si](C)(C)C1C[CH]C=C1c1ccc([N+](=O)[O-])cc1 + hydrogen atom, [H] | 325.8
C-Si: C[Si](C)C + O=[N+]([O-])c1ccc(C2=CCC[CH]2)cc1 | 316.6

Cc1ccc(C2=CCCC2CCO)cc1

C-C: Cc1cc[c]cc1 + OCCC1[C]=CCC1 | 504.3
C-H: Cc1ccc(C2=[C]CCC2CCO)cc1 + hydrogen atom, [H] | 472.0
C-H: Cc1[c]cc(C2=CCCC2CCO)cc1 + hydrogen atom, [H] | 470.0
C-H: Cc1c[c]c(C2=CCCC2CCO)cc1 + hydrogen atom, [H] | 466.9
O-H: Cc1ccc(C2=CCCC2CC[O])cc1 + hydrogen atom, [H] | 437.6
C-C: methyl radical, [CH3] + OCCC1CCC=C1c1cc[c]cc1 | 431.7
C-H: Cc1ccc(C2=CCCC2[CH]CO)cc1 + hydrogen atom, [H] | 413.5
C-H: Cc1ccc(C2=CC[CH]C2CCO)cc1 + hydrogen atom, [H] | 406.6
C-H: Cc1ccc(C2=CCCC2C[CH]O)cc1 + hydrogen atom, [H] | 394.2
C-O: [CH2]CC1CCC=C1c1ccc(C)cc1 + hydroxyl radical, [OH] | 393.8
C-H: [CH2]c1ccc(C2=CCCC2CCO)cc1 + hydrogen atom, [H] | 367.2
C-C: [CH2]C1CCC=C1c1ccc(C)cc1 + [CH2]O | 364.7
C-H: Cc1ccc(C2=CCC[C]2CCO)cc1 + hydrogen atom, [H] | 351.6
C-H: Cc1ccc(C2=C[CH]CC2CCO)cc1 + hydrogen atom, [H] | 332.4
C-C: Cc1ccc(C2=CCC[CH]2)cc1 + [CH2]CO | 313.5

Cc1ccc(C2CCC=C2C(F)(F)F)cc1

C-F: Cc1ccc(C2CCC=C2[C](F)F)cc1 + fluorine atom, [F] | 487.5
C-H: Cc1ccc(C2CC[C]=C2C(F)(F)F)cc1 + hydrogen atom, [H] | 480.9
C-C: Cc1ccc(C2[C]=CCC2)cc1 + F[C](F)F | 474.3
C-H: Cc1[c]cc(C2CCC=C2C(F)(F)F)cc1 + hydrogen atom, [H] | 470.0
C-H: Cc1c[c]c(C2CCC=C2C(F)(F)F)cc1 + hydrogen atom, [H] | 469.3
C-C: methyl radical, [CH3] + FC(F)(F)C1=CCCC1c1cc[c]cc1 | 432.9
C-H: Cc1ccc(C2[CH]CC=C2C(F)(F)F)cc1 + hydrogen atom, [H] | 406.6
C-H: [CH2]c1ccc(C2CCC=C2C(F)(F)F)cc1 + hydrogen atom, [H] | 374.2
C-C: Cc1cc[c]cc1 + FC(F)(F)C1=CCC[CH]1 | 371.1
C-H: Cc1ccc(C2C[CH]C=C2C(F)(F)F)cc1 + hydrogen atom, [H] | 352.6
C-H: Cc1ccc([C]2CCC=C2C(F)(F)F)cc1 + hydrogen atom, [H] | 335.2

Cc1ccc(C2CCC=C2C2CCC2)cc1

C-H: Cc1ccc(C2CC[C]=C2C2CCC2)cc1 + hydrogen atom, [H] | 475.1
C-H: Cc1c[c]c(C2CCC=C2C2CCC2)cc1 + hydrogen atom, [H] | 470.1
C-H: Cc1[c]cc(C2CCC=C2C2CCC2)cc1 + hydrogen atom, [H] | 469.0
C-C: Cc1ccc(C2[C]=CCC2)cc1 + [CH]1CCC1 | 450.3
C-C: methyl radical, [CH3] + [c]1ccc(C2CCC=C2C2CCC2)cc1 | 431.9
C-H: Cc1ccc(C2CCC=C2C2[CH]CC2)cc1 + hydrogen atom, [H] | 421.1
C-H: Cc1ccc(C2CCC=C2C2C[CH]C2)cc1 + hydrogen atom, [H] | 419.6
C-H: Cc1ccc(C2[CH]CC=C2C2CCC2)cc1 + hydrogen atom, [H] | 406.2
C-C: Cc1cc[c]cc1 + [CH]1CCC=C1C1CCC1 | 376.4
C-H: [CH2]c1ccc(C2CCC=C2C2CCC2)cc1 + hydrogen atom, [H] | 373.1
C-H: Cc1ccc(C2CCC=C2[C]2CCC2)cc1 + hydrogen atom, [H] | 356.3
C-H: Cc1ccc(C2C[CH]C=C2C2CCC2)cc1 + hydrogen atom, [H] | 353.5
C-H: Cc1ccc([C]2CCC=C2C2CCC2)cc1 + hydrogen atom, [H] | 332.8

ClC1C=CCC1

C-H: ClC1[C]=CCC1 + hydrogen atom, [H] | 483.8
C-H: ClC1C=[C]CC1 + hydrogen atom, [H] | 477.5
C-H: ClC1[CH]CC=C1 + hydrogen atom, [H] | 404.6
C-H: ClC1C=C[CH]C1 + hydrogen atom, [H] | 356.0
C-H: Cl[C]1C=CCC1 + hydrogen atom, [H] | 354.2
C-Cl: chlorine atom, [Cl] + [CH]1C=CCC1 | 295.5

ClCC1=CCCC1

C-H: ClCC1=[C]CCC1 + hydrogen atom, [H] | 478.1
C-C: [CH2]Cl + [C]1=CCCC1 | 434.7
C-H: ClCC1=CC[CH]C1 + hydrogen atom, [H] | 404.9
C-H: ClCC1=CCC[CH]1 + hydrogen atom, [H] | 360.8
C-H: Cl[CH]C1=CCCC1 + hydrogen atom, [H] | 353.3
C-H: ClCC1=C[CH]CC1 + hydrogen atom, [H] | 349.4
C-Cl: chlorine atom, [Cl] + [CH2]C1=CCCC1 | 293.0